# Calculated isomers (isolated molecules, 298.15 K, ±0.9 kJ/mol)

## C16H29NO3

isomer	relative enthalpy (kJ/mol)
CC(C)N1CCC[C@@H](CC(=O)[C@@]2([C@H](C)O)CCOC2)C1	0.0
CC(C)N1CCC[C@@H](CC(=O)[C@@]2([C@@H](C)O)CCOC2)C1	2.6
CC(C)N1CCC[C@@H](CC(=O)[C@]2([C@@H](C)O)CCOC2)C1	5.4
CC(C)N1CCC[C@@H](CC(=O)[C@]2([C@H](C)O)CCOC2)C1	13.2

## C4H6BrNOS

isomer	relative enthalpy (kJ/mol)
C[S@@](=O)[C@@H](Br)CC#N	0.0
C[S@@](=O)[C@H](Br)CC#N	3.3

## C8H9ClO3

isomer	relative enthalpy (kJ/mol)
C=C/C=C(\CCl)C(=O)CC(=O)O	0.0
C=C/C=C(/CCl)C(=O)CC(=O)O	10.3